# Isomers, computed (isolated molecules, 298.15 K)

## C16H27NO3Si (±4 kJ/mol)

isomer: relative enthalpy (kJ/mol)
CC(C)[C@H](CO)c1ccccc1[C@H](O)/C(=N\O)[Si](C)(C)C: 136
C[C@]1(O)CCCO[C@H](Oc2cc([Si](C)(C)C)ccn2)CC1: 0

## C8H12F2OS (±0.9 kJ/mol)

C=C[C@H](OC/C=C\C(F)F)SC: 5
C=C[C@H](OC/C=C/C(F)F)SC: 0

## C4H5FO3 (±0.8 kJ/mol)

O=C(O)CO/C=C/F: 6
O=C(O)CO/C=C\F: 0